Calculated interaction energies of CC[SiH2]C and fluoroform (FC(F)F), Si···C (isolated molecules, molecules kept rigid in the shapes that they have in contact, zero with the same shapes far apart, ±0.1 kcal/mol)

distance (Å): energy (kcal/mol)
- 3.74: -0.9
- 3.94: -1.9
- 4.14: -2.2
- 4.34: -2.0
- 4.54: -1.8
- 4.84: -1.3
- 5.14: -1.0
- 5.64: -0.6
- 6.14: -0.4
- 7.14: -0.2
- 8.14: -0.1
- 10.14: 0.0